Distorted molecules: calculated positions (Å) and forces (eV/Å, ±0.009); atoms in the order of the SMILES, hydrogens last

CC(=O)O[C@H](Cc1ccc(C)cc1)c1ccco1:

Energy above the relaxed shape: 0.33 eV

34
positions, forces
C 3.72 -2.14 2.82 -0.26 -0.07 -0.17
C 2.97 -1.15 1.97 -1.34 -0.53 -0.69
O 3.29 -0.01 1.79 -0.62 -1.01 -0.10
O 1.78 -1.79 1.36 3.77 1.16 2.25
C 1.10 -0.87 0.55 -1.13 -0.04 -0.66
C 0.14 -0.04 1.40 -0.08 0.14 -0.11
C -0.61 0.95 0.55 0.00 0.04 0.06
C -0.04 2.18 0.23 -0.06 0.00 -0.04
C -0.71 3.08 -0.59 0.02 0.01 0.00
C -1.97 2.77 -1.12 0.01 0.00 0.01
C -2.69 3.76 -2.00 0.03 0.00 0.00
C -2.53 1.54 -0.81 -0.01 -0.02 0.00
C -1.86 0.63 0.02 0.01 0.04 -0.01
C 0.40 -1.75 -0.42 -0.38 0.32 -0.55
C 0.51 -1.90 -1.76 -0.01 0.01 0.03
C -0.47 -2.87 -2.14 -0.01 -0.05 -0.03
C -1.10 -3.23 -0.99 -0.03 -0.03 -0.04
O -0.58 -2.55 0.07 0.03 0.05 0.03
H 4.43 -1.61 3.44 -0.02 0.03 -0.03
H 4.24 -2.83 2.17 -0.03 0.00 0.00
H 3.03 -2.71 3.44 -0.01 -0.01 -0.01
H 1.78 -0.22 0.01 0.12 -0.02 0.03
H 0.73 0.49 2.15 -0.01 0.00 0.01
H -0.54 -0.71 1.91 0.02 0.00 -0.02
H 0.93 2.44 0.64 0.01 0.01 0.01
H -0.26 4.03 -0.82 0.00 0.00 0.00
H -3.61 3.33 -2.39 -0.02 0.00 -0.01
H -2.06 4.06 -2.84 0.00 0.00 0.00
H -2.94 4.66 -1.45 -0.01 0.01 0.01
H -3.50 1.28 -1.21 0.00 0.00 0.00
H -2.31 -0.32 0.24 0.00 -0.01 0.00
H 1.20 -1.38 -2.40 -0.01 0.00 0.01
H -0.69 -3.24 -3.12 0.00 0.00 0.01
H -1.89 -3.92 -0.77 0.02 0.01 0.00

C#C[C@@H]1CC[C@@H]([N+](=O)[O-])CC1:

Energy above the relaxed shape: 4.59 eV

22
positions, forces
C -1.80 3.14 -1.41 0.87 -2.05 1.67
C -1.11 2.28 -0.81 -4.25 6.24 -4.11
C -0.26 1.41 -0.22 -1.73 -5.51 -1.75
C 0.09 0.31 -1.31 -0.34 -0.84 -3.13
C 0.99 -0.86 -0.82 4.79 8.14 -3.35
C 0.44 -1.33 0.25 -8.33 -8.05 9.42
N 1.20 -2.41 1.01 3.10 -2.96 -1.28
O 0.89 -3.69 0.95 0.81 4.68 0.63
O 2.30 -1.95 1.42 -1.95 -1.81 0.02
C 0.10 -0.43 1.37 -2.18 4.11 2.27
C -1.07 0.65 0.86 6.85 3.13 2.81
H -2.60 3.79 -1.77 0.99 -0.64 0.28
H 0.67 1.80 -0.02 2.00 1.03 1.71
H 0.56 0.76 -2.21 0.14 0.15 0.85
H -0.85 -0.11 -1.87 1.13 0.52 1.66
H 2.00 -0.42 -0.42 -1.35 0.06 -0.71
H 1.40 -1.52 -1.45 0.54 -2.73 -3.30
H -0.54 -1.96 0.13 1.29 1.06 -0.66
H -0.49 -0.65 2.28 0.92 -1.92 -0.59
H 1.08 -0.02 1.77 -1.32 0.43 -0.69
H -1.24 1.51 1.61 0.07 -1.87 -0.45
H -1.96 0.19 0.67 -2.08 -1.17 -1.30

C=CC/C=C\C(=C)O:

Energy above the relaxed shape: 2.75 eV

18
positions, forces
C 1.55 -1.84 0.04 -1.07 -2.01 -0.55
C 2.00 -0.61 0.21 -2.27 -0.21 0.69
C 1.27 0.56 0.79 -1.14 -3.56 2.21
C -0.12 0.16 1.29 -1.72 1.32 -0.99
C -1.33 0.34 0.57 6.87 -1.43 3.92
C -1.35 0.58 -0.75 -5.48 2.76 -6.37
C -2.62 1.08 -1.26 13.78 -3.10 -9.64
O -0.37 0.44 -1.72 1.69 -2.02 2.89
H 0.52 -2.07 0.36 0.49 -0.03 -0.24
H 2.11 -2.68 -0.47 -0.50 1.35 0.86
H 2.96 -0.48 -0.05 3.73 0.96 -1.12
H 1.80 0.88 1.66 0.55 0.40 0.55
H 1.24 1.33 0.13 -0.14 2.48 -2.21
H -0.18 -0.05 2.35 -0.13 -0.19 -0.16
H -2.18 0.13 1.07 -2.77 -0.31 1.31
H -3.27 1.21 -0.68 -9.73 2.08 7.84
H -2.56 1.26 -2.42 -0.82 -0.15 2.54
H 0.29 -0.22 -1.28 -1.33 1.65 -1.54